A relaxed molecule: computed positions (Å); atoms in the order of the SMILES, hydrogens last

## N[C@](O)(CBr)CCO

| atom | x (Å) | y (Å) | z (Å) |
| --- | --- | --- | --- |
| N1 | 0.926 | -1.340 | 0.259 |
| C2 | 0.336 | -0.087 | 0.675 |
| O3 | 1.073 | 0.400 | 1.788 |
| C4 | -1.090 | -0.425 | 1.101 |
| Br5 | -2.030 | 1.135 | 1.778 |
| C6 | 0.408 | 0.913 | -0.478 |
| C7 | -0.392 | 0.539 | -1.718 |
| O8 | 0.058 | -0.645 | -2.346 |
| H9 | 0.962 | -1.974 | 1.049 |
| H10 | 1.884 | -1.170 | -0.022 |
| H11 | 0.620 | 1.179 | 2.132 |
| H12 | -1.072 | -1.138 | 1.920 |
| H13 | -1.680 | -0.809 | 0.277 |
| H14 | 0.056 | 1.878 | -0.113 |
| H15 | 1.462 | 1.027 | -0.739 |
| H16 | -0.294 | 1.337 | -2.452 |
| H17 | -1.456 | 0.467 | -1.468 |
| H18 | 0.226 | -1.287 | -1.645 |